## Computed bond dissociation enthalpies (gas phase, 298.15 K, some bonds left out, ±0.02 eV)

### CC(=O)CNCCO

bond,radicals formed,bond dissociation enthalpy (eV)
O-H,CC(=O)CNCC[O] + hydrogen atom ([H]),4.544
N-H,CC(=O)C[N]CCO + hydrogen atom ([H]),4.212
C-O,[CH2]CNCC(C)=O + hydroxyl radical ([OH]),4.198
C-H,[CH2]C(=O)CNCCO + hydrogen atom ([H]),4.182
C-H,CC(=O)CNC[CH]O + hydrogen atom ([H]),4.112
C-H,CC(=O)CN[CH]CO + hydrogen atom ([H]),4.090
C-N,CC(=O)C[NH] + [CH2]CO,3.704
C-C,methyl radical ([CH3]) + O=[C]CNCCO,3.680
C-C,[CH2]NCC(C)=O + [CH2]O,3.522
C-N,[CH2]C(C)=O + [NH]CCO,3.384
C-H,CC(=O)[CH]NCCO + hydrogen atom ([H]),3.343
C-C,acetyl radical (C[C]=O) + [CH2]NCCO,3.334

### CN(CS)C(=O)CS

bond,radicals formed,bond dissociation enthalpy (eV)
C-H,[CH2]N(CS)C(=O)CS + hydrogen atom ([H]),4.075
C-H,CN([CH]S)C(=O)CS + hydrogen atom ([H]),4.049
C-N,C[N]CS + O=[C]CS,3.985
C-N,methyl radical ([CH3]) + O=C(CS)[N]CS,3.896
S-H,CN(C[S])C(=O)CS + hydrogen atom ([H]),3.837
S-H,CN(CS)C(=O)C[S] + hydrogen atom ([H]),3.807
C-N,C[N]C(=O)CS + [CH2]S,3.681
C-H,CN(CS)C(=O)[CH]S + hydrogen atom ([H]),3.678
C-C,CN([C]=O)CS + [CH2]S,3.450
C-S,[CH2]C(=O)N(C)CS + sulfanyl radical ([SH]),3.059
C-S,[CH2]N(C)C(=O)CS + sulfanyl radical ([SH]),2.976

### CS(=O)(=O)C(Nc1ccco1)C(=O)O

bond,radicals formed,bond dissociation enthalpy (eV)
C-H,CS(=O)(=O)C(Nc1[c]cco1)C(=O)O + hydrogen atom ([H]),5.231
C-H,CS(=O)(=O)C(Nc1c[c]co1)C(=O)O + hydrogen atom ([H]),5.200
C-H,CS(=O)(=O)C(Nc1cc[c]o1)C(=O)O + hydrogen atom ([H]),5.196
C-O,CS(=O)(=O)C([C]=O)Nc1ccco1 + hydroxyl radical ([OH]),4.794
C-N,CS(=O)(=O)C([NH])C(=O)O + [c]1ccco1,4.676
C-H,[CH2]S(=O)(=O)C(Nc1ccco1)C(=O)O + hydrogen atom ([H]),4.540
C-H,CS(=O)(=O)[C](Nc1ccco1)C(=O)O + hydrogen atom ([H]),3.634
N-H,CS(=O)(=O)C([N]c1ccco1)C(=O)O + hydrogen atom ([H]),3.339
C-C,CS(=O)(=O)[CH]Nc1ccco1 + O=[C]O,3.311
C-N,CS(=O)(=O)[CH]C(=O)O + [NH]c1ccco1,2.580
C-S,C[S](=O)=O + O=C(O)[CH]Nc1ccco1,2.016